# Reaction energies, computed (gas phase, 298.15 K, from a machine-learned potential, ±0.6 kcal/mol)

reaction: type | ΔH (kcal/mol)
O=C(CCl)OCCl + methane (C) -> chloroethane (CCCl) + O=COCCl: exchange of groups with methane | 5.2
O=C(CCl)OCCl + chlorine (ClCl) -> O=C(CCl)OC(Cl)Cl + hydrogen chloride (Cl): chlorination of a saturated carbon | -25.3
O=C(CCl)OCCl + methane (C) -> CC(=O)OCCl + chloromethane (CCl): exchange of groups with methane | -0.6
O=C(CCl)OCCl + water (O) -> O=C(CCl)OCO + hydrogen chloride (Cl): exchange of chlorine for hydroxyl | -3.3
NC(=O)C(F)Cl + water (O) -> ammonia (N) + O=C(O)C(F)Cl: hydrolysis of the C(=O)-N bond | 5.4
NC(=O)C(F)Cl + chlorine (ClCl) -> NC(=O)C(F)(Cl)Cl + hydrogen chloride (Cl): chlorination of a saturated carbon | -24.4
NC(=O)C(F)Cl + water (O) -> NC(=O)C(O)F + hydrogen chloride (Cl): exchange of chlorine for hydroxyl | -6.1
NC(=O)C(F)Cl + methane (C) -> acetamide (CC(N)=O) + FCCl: exchange of groups with methane | 2.2
COC1CCCNCC1 + chlorine (ClCl) -> COC1CCCNCC1Cl + hydrogen chloride (Cl): chlorination of a saturated carbon | -30.3
COC1CCCNCC1 + chlorine (ClCl) -> ClCOC1CCCNCC1 + hydrogen chloride (Cl): chlorination of a saturated carbon | -32.7
CC=CP + bromine (BrBr) -> CC(Br)C(P)Br: addition of bromine to the C=C bond | -27.5
CC=CP + hydrogen ([H][H]) -> CCCP: hydrogenation of the C=C bond | -28.7
CC=CP + hydrogen chloride (Cl) -> CC(Cl)CP: addition of hydrogen chloride to the C=C bond | -15.7
CC=CP + hydrogen chloride (Cl) -> CCC(P)Cl: addition of hydrogen chloride to the C=C bond | -13.2
CP(C)c1cncs1 + nitric acid (O[N+](=O)[O-]) -> CP(C)c1scnc1[N+](=O)[O-] + water (O): nitration of the aromatic ring with nitric acid | -26.2
CP(C)c1cncs1 + nitric acid (O[N+](=O)[O-]) -> CP(C)c1cnc([N+](=O)[O-])s1 + water (O): nitration of the aromatic ring with nitric acid | -23.6
CP(C)c1cncs1 + chlorine (ClCl) -> CP(C)c1scnc1Cl + hydrogen chloride (Cl): chlorination of the aromatic ring | -27.5
CP(C)c1cncs1 + chlorine (ClCl) -> CP(CCl)c1cncs1 + hydrogen chloride (Cl): chlorination of a saturated carbon | -25.3
C=CCC=[O+][O-] + hydrogen ([H][H]) -> CCCC=[O+][O-]: hydrogenation of the C=C bond | -30.9
C=CCC=[O+][O-] + chlorine (ClCl) -> C=CC(Cl)C=[O+][O-] + hydrogen chloride (Cl): chlorination of a saturated carbon | -25.7
C=CCC=[O+][O-] + bromine (BrBr) -> [O-][O+]=CCC(Br)CBr: addition of bromine to the C=C bond | -28.6
C=CCC=[O+][O-] + hydrogen bromide (Br) -> [O-][O+]=CCCCBr: addition of hydrogen bromide to the C=C bond | -17.4
CBOC(F)(F)F + chlorine (ClCl) -> FC(F)(F)OBCCl + hydrogen chloride (Cl): chlorination of a saturated carbon | -23.0
O=C1CCCC1C1CO1 + methanol (CO) -> COC1(O)CCCC1C1CO1: addition of methanol to the carbonyl group | -9.4
O=C1CCCC1C1CO1 + water (O) -> OC1(O)CCCC1C1CO1: hydration of the carbonyl group | -5.3
O=C1CCCC1C1CO1 + chlorine (ClCl) -> O=C1CCC(Cl)C1C1CO1 + hydrogen chloride (Cl): chlorination of a saturated carbon | -30.3
O=C1CCCC1C1CO1 + water (O) -> O=C1CCCC1C(O)CO: opening of the epoxide with water | -25.3
ON=C(CS)C1CC1 + hydrogen ([H][H]) -> CC(C)C(CS)=NO: opening of the three-membered ring with hydrogen | -37.3
ON=C(CS)C1CC1 + methane (C) -> CCS + ON=CC1CC1: exchange of groups with methane | 6.1
ON=C(CS)C1CC1 + hydrogen ([H][H]) -> CCCC(CS)=NO: opening of the three-membered ring with hydrogen | -36.5
ON=C(CS)C1CC1 + hydrogen ([H][H]) -> ONC(CS)C1CC1: hydrogenation of the C=N bond | -13.2
N#Cc1csc(C=O)n1 + hydrogen ([H][H]) -> N#Cc1csc(CO)n1: hydrogenation of the C=O bond | -17.5
N#Cc1csc(C=O)n1 + water (O) -> NC(=O)c1csc(C=O)n1: addition of water to the C≡N bond | -24.6
N#Cc1csc(C=O)n1 + water (O) -> N#Cc1csc(C(O)O)n1: hydration of the carbonyl group | -5.6
N#Cc1csc(C=O)n1 + hydrogen peroxide (OO) -> N#Cc1csc(C(=O)O)n1 + water (O): oxidation of the C(=O)-H group with hydrogen peroxide | -85.6
Sc1ccc(S)cc1 + chlorine (ClCl) -> Sc1ccc(S)c(Cl)c1 + hydrogen chloride (Cl): chlorination of the aromatic ring | -29.1
Sc1ccc(S)cc1 + nitric acid (O[N+](=O)[O-]) -> O=[N+]([O-])c1cc(S)ccc1S + water (O): nitration of the aromatic ring with nitric acid | -26.8
CC1CCC(=O)C(F)C1 + hydroxylamine (NO) -> CC1CCC(=NO)C(F)C1 + water (O): oxime formation | -13.3
CC1CCC(=O)C(F)C1 + hydrogen ([H][H]) -> CC1CCC(O)C(F)C1: hydrogenation of the C=O bond | -20.1
CC1CCC(=O)C(F)C1 + methanol (CO) -> COC1(O)CCC(C)CC1F: addition of methanol to the carbonyl group | -12.8
CC1CCC(=O)C(F)C1 + methylamine (CN) -> CN=C1CCC(C)CC1F + water (O): imine formation with methylamine | -2.6